Geometry and vibrations (computed, gas phase, Å, at the energy minimum)

**CC(=O)[C@@H](N)C(=O)NCCN, C6H13N3O2**

24
CC(=O)[C@@H](N)C(=O)NCCN
C -2.097 -0.497 1.484
H 0.379 1.091 -0.572
N 2.641 1.954 -1.138
H -1.783 -2.587 1.208
C -0.424 -0.744 -0.352
H -2.561 -2.128 2.767
H -1.787 1.776 0.881
C 2.947 0.647 -0.559
H 2.074 -1.330 -0.538
H 3.932 0.259 -0.836
C -1.745 -0.060 0.054
C 1.893 -0.354 -0.986
O -0.343 -1.962 -0.441
H 2.923 0.748 0.526
N 0.588 0.103 -0.573
H 3.232 2.671 -0.742
N -1.678 1.386 -0.049
O -2.066 0.321 2.377
H -2.421 1.744 -0.628
H 1.925 -0.486 -2.072
H -3.464 -2.089 1.235
H 2.818 1.948 -2.135
C -2.491 -1.925 1.703
H -2.494 -0.485 -0.616

Vibrational wavenumbers, cm⁻¹: 19, 38, 62, 93, 118, 138, 180, 219, 244, 262, 290, 308, 338, 388, 485, 502, 534, 609, 637, 732, 770, 817, 835, 883, 914, 933, 982, 1000, 1025, 1044, 1111, 1133, 1160, 1186, 1202, 1227, 1252, 1261, 1304, 1333, 1389, 1396, 1406, 1434, 1475, 1483, 1513, 1516, 1553, 1650, 1662, 1728, 1770, 3006, 3012, 3044, 3064, 3088, 3112, 3123, 3169, 3488, 3507, 3566, 3597, 3612
Zero-point energy: 538 kJ/mol
Entropy at 298.15 K (vibrations below 60 cm^-1 counted as 60): 470.4 J/(mol K)
Rotational constants (GHz): 1.914, 0.582, 0.511

**C1CC[C@@H]2NC[C@@H]3OCC[C@@]23CC1, C11H19NO**

32
C1CC[C@@H]2NC[C@@H]3OCC[C@@]23CC1
H -1.841 -0.605 -1.126
C -1.769 0.784 1.548
H 0.745 -3.089 -1.872
H -0.645 1.298 -2.119
H -0.414 0.273 3.114
C -0.509 1.068 2.367
H 1.487 -2.434 -0.399
H 1.018 -0.920 1.147
N -0.671 -2.254 -0.517
C 0.685 -2.297 -1.128
C 0.796 1.171 1.581
H -0.645 1.996 2.927
C 1.536 1.122 -2.175
C -1.810 -0.647 1.009
H -1.863 1.501 0.727
H -1.341 -1.301 1.751
H 1.619 1.219 2.296
H -2.842 -0.988 0.914
C 0.187 1.275 -1.414
C 0.148 -0.027 -0.616
C 1.078 0.028 0.606
C 0.716 -0.913 -1.720
H 0.161 2.192 -0.832
H -2.635 0.944 2.193
H -0.013 -0.910 -2.544
C -1.118 -0.836 -0.336
H -0.677 -2.734 0.371
H 0.817 2.122 1.045
H 2.108 0.112 0.252
H 2.343 1.674 -1.694
H 1.454 1.453 -3.210
O 1.894 -0.279 -2.149

Vibrational wavenumbers, cm⁻¹: 105, 108, 140, 181, 228, 262, 279, 316, 337, 385, 410, 439, 490, 511, 565, 584, 635, 685, 717, 728, 797, 831, 850, 866, 889, 935, 943, 968, 982, 990, 992, 1022, 1038, 1062, 1064, 1094, 1118, 1126, 1138, 1176, 1179, 1196, 1207, 1217, 1224, 1240, 1254, 1281, 1291, 1300, 1310, 1324, 1337, 1368, 1373, 1380, 1385, 1394, 1395, 1402, 1417, 1445, 1460, 1486, 1492, 1493, 1499, 1510, 1517, 1530, 1540, 2948, 2994, 3013, 3014, 3024, 3027, 3035, 3040, 3047, 3060, 3061, 3069, 3073, 3077, 3081, 3094, 3099, 3134, 3560
Zero-point energy: 771 kJ/mol
Entropy at 298.15 K (vibrations below 60 cm^-1 counted as 60): 421.9 J/(mol K)
Rotational constants (GHz): 1.238, 0.769, 0.595

**C1CC[C@@H]2NC[C@@H]3OCC[C@]23CC1, C11H19NO**

32
C1CC[C@@H]2NC[C@@H]3OCC[C@]23CC1
H -0.853 -0.515 1.999
C -1.676 -1.190 -0.521
H 2.827 -0.866 -0.272
C -0.855 0.356 1.334
H -1.362 -2.956 -1.740
H 3.253 1.301 0.431
O -2.351 -0.667 -1.657
H 1.795 0.061 2.259
C 0.708 -0.948 -0.187
H 1.731 1.935 -0.134
C 1.993 -0.183 -0.457
H -2.401 -1.381 0.277
H -0.019 2.344 1.358
H 1.121 -2.619 -1.327
H -2.381 1.116 -2.634
H -2.904 1.198 -0.939
H 2.153 1.763 2.413
H 2.033 0.067 -1.518
H -0.140 1.580 2.921
C -2.188 0.740 -1.632
C -0.601 -0.146 -0.086
C 2.185 1.085 0.382
H -1.864 0.775 1.386
N 0.413 -1.899 -1.256
H 0.816 -1.475 0.777
C 1.612 1.038 1.803
C -0.760 0.945 -1.158
C -0.896 -2.439 -0.904
C 0.126 1.393 1.878
H -0.078 0.756 -1.986
H -0.852 -3.116 -0.039
H -0.584 1.948 -0.773

Vibrational wavenumbers, cm⁻¹: 90, 115, 182, 199, 214, 249, 280, 297, 341, 362, 412, 448, 479, 519, 575, 598, 635, 668, 754, 796, 813, 849, 871, 880, 900, 921, 936, 968, 975, 1007, 1022, 1038, 1047, 1070, 1083, 1091, 1111, 1114, 1129, 1147, 1171, 1208, 1222, 1232, 1243, 1252, 1259, 1269, 1295, 1306, 1324, 1328, 1343, 1355, 1366, 1377, 1388, 1389, 1394, 1397, 1410, 1419, 1453, 1481, 1486, 1493, 1500, 1500, 1504, 1513, 1527, 2909, 2960, 2986, 3007, 3020, 3022, 3023, 3026, 3032, 3050, 3064, 3066, 3070, 3073, 3085, 3110, 3113, 3124, 3532
Zero-point energy: 771 kJ/mol
Entropy at 298.15 K (vibrations below 60 cm^-1 counted as 60): 420.4 J/(mol K)
Rotational constants (GHz): 1.305, 0.720, 0.603

**C1CC[C@@H]2NC[C@H]3OCC[C@@]23CC1, C11H19NO**

32
C1CC[C@@H]2NC[C@H]3OCC[C@@]23CC1
C 1.386 1.264 -1.770
H -1.571 -0.815 1.694
H 1.279 -1.251 0.745
C -0.364 1.761 1.071
H -0.055 -3.174 0.494
H 2.440 0.633 0.035
H -0.364 1.098 -2.866
C -0.505 -1.162 -1.503
C 0.856 2.588 1.428
C 0.243 0.586 0.284
H 0.643 3.634 1.633
C -0.685 -1.449 1.589
H 1.834 2.165 -2.184
C 1.561 1.213 -0.263
H -1.721 -3.245 1.027
H 1.388 2.162 2.288
C -0.585 0.278 -0.982
H 0.523 -1.534 -1.483
O 1.667 2.529 0.265
C -1.435 -2.131 -0.775
H -1.016 2.343 0.422
H 1.862 0.388 -2.228
H -1.575 -3.019 -1.395
H -0.802 -1.134 -2.555
H -1.641 0.495 -0.792
C 0.529 -0.600 1.203
H -0.927 1.428 1.944
H -2.420 -1.661 -0.687
C -0.967 -2.579 0.603
N -0.068 1.279 -1.917
H -0.508 -1.890 2.571
H 0.998 -0.200 2.106

Vibrational wavenumbers, cm⁻¹: 74, 141, 147, 198, 243, 258, 276, 318, 337, 345, 435, 443, 451, 500, 574, 618, 643, 661, 782, 813, 828, 862, 864, 875, 899, 906, 954, 964, 985, 994, 999, 1027, 1036, 1072, 1086, 1088, 1100, 1127, 1134, 1143, 1158, 1189, 1219, 1227, 1234, 1240, 1255, 1264, 1287, 1305, 1313, 1329, 1344, 1354, 1364, 1378, 1387, 1392, 1395, 1397, 1401, 1404, 1456, 1482, 1486, 1489, 1491, 1501, 1507, 1511, 1527, 2975, 2986, 3011, 3014, 3015, 3016, 3019, 3022, 3027, 3055, 3057, 3062, 3064, 3069, 3073, 3106, 3109, 3118, 3539
Zero-point energy: 771 kJ/mol
Entropy at 298.15 K (vibrations below 60 cm^-1 counted as 60): 421.2 J/(mol K)
Rotational constants (GHz): 1.383, 0.703, 0.547

**O=C(O)c1cnoc1C(=O)Nc1ccno1, C8H5N3O5**

21
O=C(O)c1cnoc1C(=O)Nc1ccno1
O 0.500 1.784 1.443
C -2.316 -1.917 -0.739
C -3.651 -2.355 -0.521
H -1.580 -2.276 -1.429
C -2.202 -0.910 0.162
N 1.509 2.674 1.813
H -1.395 0.640 1.238
N -1.194 -0.033 0.515
H -4.184 -3.146 -1.020
C 3.261 0.764 -0.793
O -3.329 -0.738 0.859
O 4.353 1.266 -0.841
N -4.267 -1.680 0.411
C 2.255 1.295 0.171
O 0.371 -0.819 -0.933
H 1.982 -0.530 -1.396
C 0.964 0.979 0.473
H 3.451 2.923 1.147
O 2.908 -0.253 -1.566
C 2.529 2.374 1.059
C 0.035 -0.039 -0.053

Vibrational wavenumbers, cm⁻¹: 33, 55, 78, 84, 108, 176, 202, 222, 230, 299, 325, 375, 402, 502, 562, 572, 608, 627, 634, 687, 746, 756, 759, 791, 806, 846, 874, 913, 916, 926, 932, 934, 955, 1025, 1048, 1107, 1150, 1222, 1231, 1258, 1273, 1304, 1378, 1411, 1463, 1502, 1525, 1599, 1650, 1671, 1725, 1813, 3256, 3269, 3320, 3416, 3599
Zero-point energy: 366 kJ/mol
Entropy at 298.15 K (vibrations below 60 cm^-1 counted as 60): 475.9 J/(mol K)
Rotational constants (GHz): 1.308, 0.278, 0.229